Isomers of C5H7NO2, calculated (gas phase, 298.15 K, from a machine-learned potential, ±0.8 kJ/mol):

isomer: relative enthalpy (kJ/mol)
C=CC/C=C\[N+](=O)[O-]: 10
C=CC/C=C/[N+](=O)[O-]: 0